Bond dissociation enthalpy by substituent, calculated (isolated molecules, 298.15 K, ±2 kJ/mol)

substituent: molecule | product | bond dissociation enthalpy (kJ/mol)
- H: O=C(O)c1cccnc1 | O=C(O)c1c[c]cnc1 + [H] | 475
- isopropyl: CC(C)c1ncccc1C(=O)O | CC(C)c1nc[c]cc1C(=O)O + [H] | 476
- aminomethyl: NCc1ncccc1C(=O)O | NCc1nc[c]cc1C(=O)O + [H] | 476
- tert-butyl: CC(C)(C)c1ncccc1C(=O)O | CC(C)(C)c1nc[c]cc1C(=O)O + [H] | 476
- methyl: Cc1ncccc1C(=O)O | Cc1nc[c]cc1C(=O)O + [H] | 476
- benzyl: O=C(O)c1cccnc1Cc1ccccc1 | O=C(O)c1c[c]cnc1Cc1ccccc1 + [H] | 476
- acetyl: CC(=O)c1ncccc1C(=O)O | CC(=O)c1nc[c]cc1C(=O)O + [H] | 476
- ethynyl: C#Cc1ncccc1C(=O)O | C#Cc1nc[c]cc1C(=O)O + [H] | 477
- 4-methylphenyl: Cc1ccc(-c2ncccc2C(=O)O)cc1 | Cc1ccc(-c2nc[c]cc2C(=O)O)cc1 + [H] | 477
- peroxycarboxy: O=C(O)c1cccnc1C(=O)OO | O=C(O)c1c[c]cnc1C(=O)OO + [H] | 477
- carbamoyl: NC(=O)c1ncccc1C(=O)O | NC(=O)c1nc[c]cc1C(=O)O + [H] | 477
- methylthio: CSc1ncccc1C(=O)O | CSc1nc[c]cc1C(=O)O + [H] | 479
- chloro: O=C(O)c1cccnc1Cl | O=C(O)c1c[c]cnc1Cl + [H] | 479
- diazomethyl: [N-]=[N+]=Cc1ncccc1C(=O)O | [N-]=[N+]=Cc1nc[c]cc1C(=O)O + [H] | 479
- acetoxy: CC(=O)Oc1ncccc1C(=O)O | CC(=O)Oc1nc[c]cc1C(=O)O + [H] | 479
- nitrosooxy: O=NOc1ncccc1C(=O)O | O=NOc1nc[c]cc1C(=O)O + [H] | 480
- acetamido: CC(=O)Nc1ncccc1C(=O)O | CC(=O)Nc1nc[c]cc1C(=O)O + [H] | 481
- fluoro: O=C(O)c1cccnc1F | O=C(O)c1c[c]cnc1F + [H] | 482
- hydroperoxy: O=C(O)c1cccnc1OO | O=C(O)c1c[c]cnc1OO + [H] | 484
- sulfooxy: O=C(O)c1cccnc1OS(=O)(=O)O | O=C(O)c1c[c]cnc1OS(=O)(=O)O + [H] | 484

- hydroxymethyl: COC(O)(CCO)c1ccc(C)cc1 | [CH2]OC(O)(CCO)c1ccc(C)cc1 + [H] | 406
- H: COC(C)(O)c1ccc(C)cc1 | [CH2]OC(C)(O)c1ccc(C)cc1 + [H] | 407
- methylthio: COC(O)(CSC)c1ccc(C)cc1 | [CH2]OC(O)(CSC)c1ccc(C)cc1 + [H] | 408
- acetyl: COC(O)(CC(C)=O)c1ccc(C)cc1 | [CH2]OC(O)(CC(C)=O)c1ccc(C)cc1 + [H] | 408
- trifluoromethyl: COC(O)(CC(F)(F)F)c1ccc(C)cc1 | [CH2]OC(O)(CC(F)(F)F)c1ccc(C)cc1 + [H] | 409
- cyanomethyl: COC(O)(CCC#N)c1ccc(C)cc1 | [CH2]OC(O)(CCC#N)c1ccc(C)cc1 + [H] | 411

- bromo: BrCCCc1ccccc1 | BrC[CH]Cc1ccccc1 + [H] | 403
- methylsulfonyl: CS(=O)(=O)CCCc1ccccc1 | CS(=O)(=O)C[CH]Cc1ccccc1 + [H] | 408
- methylthio: CSCCCc1ccccc1 | CSC[CH]Cc1ccccc1 + [H] | 409
- benzyl: c1ccc(CCCCc2ccccc2)cc1 | [CH](CCc1ccccc1)Cc1ccccc1 + [H] | 410
- tert-butyl: CC(C)(C)CCCc1ccccc1 | CC(C)(C)C[CH]Cc1ccccc1 + [H] | 411
- hydroxymethyl: OCCCCc1ccccc1 | OCC[CH]Cc1ccccc1 + [H] | 411
- mercapto: SCCCc1ccccc1 | SC[CH]Cc1ccccc1 + [H] | 411
- chloro: ClCCCc1ccccc1 | ClC[CH]Cc1ccccc1 + [H] | 412
- isopropyl: CC(C)CCCc1ccccc1 | CC(C)C[CH]Cc1ccccc1 + [H] | 412
- aminomethyl: NCCCCc1ccccc1 | NCC[CH]Cc1ccccc1 + [H] | 413
- hydroperoxy: OOCCCc1ccccc1 | OOC[CH]Cc1ccccc1 + [H] | 413
- dimethylamino: CN(C)CCCc1ccccc1 | CN(C)C[CH]Cc1ccccc1 + [H] | 414
- carbamoyl: NC(=O)CCCc1ccccc1 | NC(=O)C[CH]Cc1ccccc1 + [H] | 414
- H: CCCc1ccccc1 | C[CH]Cc1ccccc1 + [H] | 415
- allyl: C=CCCCCc1ccccc1 | C=CCC[CH]Cc1ccccc1 + [H] | 415
- acetyl: CC(=O)CCCc1ccccc1 | CC(=O)C[CH]Cc1ccccc1 + [H] | 415
- formyl: O=CCCCc1ccccc1 | O=CC[CH]Cc1ccccc1 + [H] | 415
- ethyl: CCCCCc1ccccc1 | CCC[CH]Cc1ccccc1 + [H] | 415
- phenyl: c1ccc(CCCc2ccccc2)cc1 | [CH](Cc1ccccc1)Cc1ccccc1 + [H] | 415
- cyclopropyl: c1ccc(CCCC2CC2)cc1 | [CH](Cc1ccccc1)CC1CC1 + [H] | 415
- acetoxy: CC(=O)OCCCc1ccccc1 | CC(=O)OC[CH]Cc1ccccc1 + [H] | 415
- methyl: CCCCc1ccccc1 | CC[CH]Cc1ccccc1 + [H] | 416
- vinyl: C=CCCCc1ccccc1 | C=CC[CH]Cc1ccccc1 + [H] | 416
- hydroxy: OCCCc1ccccc1 | OC[CH]Cc1ccccc1 + [H] | 416
- acetamido: CC(=O)NCCCc1ccccc1 | CC(=O)NC[CH]Cc1ccccc1 + [H] | 417
- trifluoromethyl: FC(F)(F)CCCc1ccccc1 | FC(F)(F)C[CH]Cc1ccccc1 + [H] | 417
- methylsulfonyloxy: CS(=O)(=O)OCCCc1ccccc1 | CS(=O)(=O)OC[CH]Cc1ccccc1 + [H] | 417
- carboxy: O=C(O)CCCc1ccccc1 | O=C(O)C[CH]Cc1ccccc1 + [H] | 417
- nitro: O=[N+]([O-])CCCc1ccccc1 | O=[N+]([O-])C[CH]Cc1ccccc1 + [H] | 417
- methoxycarbonyl: COC(=O)CCCc1ccccc1 | COC(=O)C[CH]Cc1ccccc1 + [H] | 418
- methylperoxy: COOCCCc1ccccc1 | COOC[CH]Cc1ccccc1 + [H] | 418
- 2-furyl: c1ccc(CCCc2ccco2)cc1 | [CH](Cc1ccccc1)Cc1ccco1 + [H] | 419
- nitrosooxy: O=NOCCCc1ccccc1 | O=NOC[CH]Cc1ccccc1 + [H] | 419
- azido: [N-]=[N+]=NCCCc1ccccc1 | [N-]=[N+]=NC[CH]Cc1ccccc1 + [H] | 419
- amino: NCCCc1ccccc1 | NC[CH]Cc1ccccc1 + [H] | 420
- methoxy: COCCCc1ccccc1 | COC[CH]Cc1ccccc1 + [H] | 420
- fluoro: FCCCc1ccccc1 | FC[CH]Cc1ccccc1 + [H] | 420
- ethynyl: C#CCCCc1ccccc1 | C#CC[CH]Cc1ccccc1 + [H] | 420
- cyano: N#CCCCc1ccccc1 | N#CC[CH]Cc1ccccc1 + [H] | 422